Computed conformers (gas phase, atoms numbered as in the SMILES, hydrogens last, machine-learned potential, ±0.1 kcal/mol):

**C=C[C@@]12[C@@H](CC[C@@](F)(Cl)[C@]1(NC)C(N)=O)C[C@@H]2C**

{"conformer": "1", "shape": "C1-C2-C3-C4 145°; C7-C10-N11-C12 -46°; C7-C10-C13-N14 145°; C10-C13-N14-H31 -1°; C2 on C3 axial; C17 on C3 axial; C16 on C4 axial; F8 on C7 equatorial; Cl9 on C7 axial; N11 on C10 equatorial; C13 on C10 axial", "relative_energy_kcal_per_mol": 0.00}
{"conformer": "2", "shape": "C1-C2-C3-C4 -1°; C7-C10-N11-C12 70°; C7-C10-C13-N14 133°; C10-C13-N14-H31 8°", "relative_energy_kcal_per_mol": 0.80}
{"conformer": "3", "shape": "C1-C2-C3-C4 -1°; C7-C10-N11-C12 -45°; C7-C10-C13-N14 134°; C10-C13-N14-H31 9°; C2 on C3 equatorial; C17 on C3 axial; C16 on C4 axial; F8 on C7 axial; Cl9 on C7 equatorial; N11 on C10 axial; C13 on C10 equatorial", "relative_energy_kcal_per_mol": 1.72}
{"conformer": "4", "shape": "C1-C2-C3-C4 3°; C7-C10-N11-C12 55°; C7-C10-C13-N14 -59°; C10-C13-N14-H31 172°", "relative_energy_kcal_per_mol": 1.90}
{"conformer": "5", "shape": "C1-C2-C3-C4 4°; C7-C10-N11-C12 174°; C7-C10-C13-N14 -60°; C10-C13-N14-H31 171°; C2 on C3 equatorial; C17 on C3 axial; C16 on C4 axial; F8 on C7 axial; Cl9 on C7 equatorial; N11 on C10 axial; C13 on C10 equatorial", "relative_energy_kcal_per_mol": 3.11}

**C=C[C@@]12[C@@H](CC[C@](F)(Cl)[C@@]1(NC)C(N)=O)C[C@H]2C**

{"conformer": "1", "shape": "C1-C2-C3-C4 -31°; C7-C10-N11-C12 -167°; C7-C10-C13-N14 -111°; C10-C13-N14-H31 18°", "relative_energy_kcal_per_mol": 0.00}
{"conformer": "2", "shape": "C1-C2-C3-C4 -18°; C7-C10-N11-C12 67°; C7-C10-C13-N14 24°; C10-C13-N14-H31 5°", "relative_energy_kcal_per_mol": 0.21}
{"conformer": "3", "shape": "C1-C2-C3-C4 123°; C7-C10-N11-C12 69°; C7-C10-C13-N14 21°; C10-C13-N14-H31 173°", "relative_energy_kcal_per_mol": 0.43}
{"conformer": "4", "shape": "C1-C2-C3-C4 -19°; C7-C10-N11-C12 46°; C7-C10-C13-N14 -139°; C10-C13-N14-H31 -12°", "relative_energy_kcal_per_mol": 1.37}
{"conformer": "5", "shape": "C1-C2-C3-C4 115°; C7-C10-N11-C12 58°; C7-C10-C13-N14 -160°; C10-C13-N14-H31 -178°", "relative_energy_kcal_per_mol": 3.86}

**C=C[C@@]12[C@@H](/C=N/O)CO[C@@H]1CCC[C@H]1CCSC[C@@H]12**

{"conformer": "1", "shape": "C1-C2-C3-C4 140°; C3-C4-C5-N6 -119°; C5-N6-O7-H25 -180°", "relative_energy_kcal_per_mol": 0.00}
{"conformer": "2", "shape": "C1-C2-C3-C4 142°; C3-C4-C5-N6 124°; C5-N6-O7-H25 -180°", "relative_energy_kcal_per_mol": 0.02}
{"conformer": "3", "shape": "C1-C2-C3-C4 146°; C3-C4-C5-N6 119°; C5-N6-O7-H25 -179°", "relative_energy_kcal_per_mol": 1.28}

**C=C[C@@]12[C@H](/C=N/O)CO[C@@H]1CCC[C@@H]1CCSC[C@H]12**

{"conformer": "1", "shape": "C1-C2-C3-C4 26°; C3-C4-C5-N6 116°; C5-N6-O7-H25 177°; C13 on C14 equatorial; C3 on C19 equatorial", "relative_energy_kcal_per_mol": 0.00}
{"conformer": "2", "shape": "C1-C2-C3-C4 -117°; C3-C4-C5-N6 113°; C5-N6-O7-H25 178°", "relative_energy_kcal_per_mol": 1.15}
{"conformer": "3", "shape": "C1-C2-C3-C4 22°; C3-C4-C5-N6 114°; C5-N6-O7-H25 177°", "relative_energy_kcal_per_mol": 1.63}

**C=C[C@@]12[C@H](/C=N/O)CO[C@@H]1CCC[C@H]1CCSC[C@@H]12**

{"conformer": "1", "shape": "C1-C2-C3-C4 22°; C3-C4-C5-N6 117°; C5-N6-O7-H25 179°", "relative_energy_kcal_per_mol": 0.00}
{"conformer": "2", "shape": "C1-C2-C3-C4 148°; C3-C4-C5-N6 120°; C5-N6-O7-H25 179°", "relative_energy_kcal_per_mol": 0.20}
{"conformer": "3", "shape": "C1-C2-C3-C4 143°; C3-C4-C5-N6 -122°; C5-N6-O7-H25 180°", "relative_energy_kcal_per_mol": 0.57}
{"conformer": "4", "shape": "C1-C2-C3-C4 11°; C3-C4-C5-N6 -115°; C5-N6-O7-H25 179°", "relative_energy_kcal_per_mol": 0.69}

**C=C[C@@]12[C@H](/C=N\O)CO[C@@H]1CCC[C@H]1CCSC[C@@H]12**

{"conformer": "1", "shape": "C1-C2-C3-C4 24°; C3-C4-C5-N6 104°; C5-N6-O7-H25 179°", "relative_energy_kcal_per_mol": 0.00}
{"conformer": "2", "shape": "C1-C2-C3-C4 151°; C3-C4-C5-N6 104°; C5-N6-O7-H25 179°", "relative_energy_kcal_per_mol": 0.59}
{"conformer": "3", "shape": "C1-C2-C3-C4 148°; C3-C4-C5-N6 94°; C5-N6-O7-H25 179°", "relative_energy_kcal_per_mol": 1.67}
{"conformer": "4", "shape": "C1-C2-C3-C4 13°; C3-C4-C5-N6 119°; C5-N6-O7-H25 178°", "relative_energy_kcal_per_mol": 2.08}